Computed enthalpies of isomers (isolated molecules, 298.15 K)

C10H9NO (±0.01 eV):

| isomer | enthalpy above the lowest of these (eV) |
| --- | --- |
| N#C/C=C/[C@@H](O)c1ccccc1 | 0.000 |
| N#C/C=C\[C@@H](O)c1ccccc1 | 0.013 |

C11H20O (±0.01 eV):

| isomer | enthalpy above the lowest of these (eV) |
| --- | --- |
| CC(C)[C@@H]1C=CCC[C@H]1CCO | 0.000 |
| CC(C)[C@@H]1C=CCC[C@@H]1CCO | 0.050 |

C13H15FO2 (±0.011 eV):

| isomer | enthalpy above the lowest of these (eV) |
| --- | --- |
| COC[C@@H]1CC[C@H](c2ccc(F)cc2)C1=O | 0.000 |
| COC[C@@H]1CC[C@@H](c2ccc(F)cc2)C1=O | 0.018 |

C6H11NS (±0.008 eV):

| isomer | enthalpy above the lowest of these (eV) |
| --- | --- |
| C=C(S)/C=C/N(C)C | 0.000 |
| C=C(S)/C=C\N(C)C | 0.223 |

C9H8F3NO2 (±0.03 eV):

| isomer | enthalpy above the lowest of these (eV) |
| --- | --- |
| O=C(O)c1cccc(NCC(F)(F)F)c1 | 0.000 |
| NC(=O)c1cc(CO)cc(C(F)(F)F)c1 | 0.126 |
| FC(F)(F)O[C@@H]1N[C@H]1Oc1ccccc1 | 2.184 |
| O=[N+]([O-])c1ccc(CCC(F)(F)F)cc1 | 2.973 |

C7H13NSi (±0.018 eV):

| isomer | enthalpy above the lowest of these (eV) |
| --- | --- |
| C[Si](C)(C)c1cc[nH]c1 | 0.000 |
| C[Si](C)(C)C/C=C\C#N | 0.466 |
| C/C(=C/C#N)[Si](C)(C)C | 0.536 |
| CC(C)c1ccc([SiH3])[nH]1 | 1.185 |
| [SiH3]/C=C/C=N/C1CCC1 | 2.998 |

C4H4BrF3 (±0.016 eV):

| isomer | enthalpy above the lowest of these (eV) |
| --- | --- |
| FC(F)(F)C/C=C\Br | 0.000 |
| C/C(Br)=C\C(F)(F)F | 0.058 |
| FC(F)(F)/C=C/CBr | 0.070 |

C10H15F2N7O (±0.013 eV):

| isomer | enthalpy above the lowest of these (eV) |
| --- | --- |
| CN[C@@H]1CN(C(F)F)[C@H](N)[C@@H]1NC(=O)c1cnnnc1 | 0.000 |
| CN[C@@H]1CN(C(F)F)[C@@H](N)[C@H]1NC(=O)c1cnnnc1 | 0.045 |
| CN[C@@H]1CN(C(F)F)[C@@H](N)[C@@H]1NC(=O)c1cnnnc1 | 0.048 |
| CN[C@@H]1CN(C(F)F)[C@H](N)[C@H]1NC(=O)c1cnnnc1 | 0.172 |